**Geometry, calculated (isolated molecules, Å, at the energy minimum)**

C=C[C@H](C[C@H](C=C)N(C)C)c1ccncc1, C14H20N2:

Rotational constants (GHz): 0.940, 0.271, 0.265

36
C=C[C@H](C[C@H](C=C)N(C)C)c1ccncc1 C14H20N2
H -0.6864 -1.4869 1.2935
C 1.8201 2.4846 -1.1431
H -2.2225 -4.3750 -0.3549
H -1.9496 0.7855 -1.3187
H 2.2519 -0.4419 1.5375
H 2.7722 4.0064 -2.3237
C 2.8191 2.9839 -1.9714
H 0.8849 -1.4421 -0.5586
H 4.7931 0.4379 -2.2848
C -1.7974 -3.5396 0.1831
N 3.8711 2.2720 -2.3798
H -2.4583 -0.8256 2.4872
H -3.5933 0.3727 1.8559
H 0.0542 1.3443 0.3537
C 1.8918 1.1687 -0.6985
H 0.0447 1.3157 2.7291
H -1.5012 -3.7087 1.2109
C 0.9038 0.6585 2.7008
N -2.0047 -0.0819 0.5927
C 3.9368 1.0088 -1.9490
H -3.6391 -1.2935 1.2489
H -3.3384 -0.2920 -1.0702
C 0.1625 -0.6276 -0.4659
H 0.9955 3.1192 -0.8470
H -0.1313 -0.3634 -1.4847
C -2.9772 -0.4860 1.5915
C -1.6330 -2.3481 -0.3897
C 1.3946 0.2249 1.5411
C -1.0411 -1.1555 0.3142
C 2.9891 0.4205 -1.1226
H -3.2847 1.2926 -0.2902
C -2.6761 0.4390 -0.5857
C 0.8249 0.5886 0.1983
H 1.3451 0.3649 3.6424
H 3.1144 -0.6103 -0.8191
H -1.9356 -2.2107 -1.4231

C=CN1[C@@H]2C[C@@H](C(=O)O)[C@](Br)([C@@H](CC)Sc3cccnc3)[C@@H]21, C16H19BrN2O2S:

Rotational constants (GHz): 0.285, 0.183, 0.173

41
C=CN1[C@@H]2C[C@@H](C(=O)O)[C@](Br)([C@@H](CC)Sc3cccnc3)[C@@H]21 C16H19BrN2O2S
C -1.0459 2.7257 -0.4493
H -2.3150 1.7337 1.1188
N 2.9333 -3.3422 -0.0942
C -1.6103 -0.8731 2.1765
H 0.7769 2.8561 -1.6373
H 3.9521 1.4755 -0.2634
C 1.4606 -1.8397 -1.9348
H 4.4316 -3.3866 -1.5011
H -1.5731 3.6693 -0.4481
H -2.5366 -0.8262 1.5970
H -2.3755 -2.3834 3.5225
H 0.5016 -0.9713 1.6994
C -3.0641 1.6694 -1.3932
O 3.0605 1.7500 -0.5145
N -1.7221 1.5540 -0.9911
C 3.4330 -3.0253 -1.2937
C 2.2187 0.9470 0.1678
H -1.6558 -0.0698 2.9125
C 0.4519 2.6605 -0.6180
C -1.5053 -2.2112 2.8915
H -3.0058 3.5851 -2.2835
C -0.4229 -0.6184 1.2447
H 0.5524 0.5635 -1.0269
H -4.6121 2.6684 -2.3852
H -1.4357 -3.0310 2.1779
H 1.3103 -3.1876 1.1584
C 1.7065 -2.9140 0.1878
C -0.2419 0.8645 0.9010
C 0.9310 -2.1474 -0.6866
C -3.5883 2.7058 -2.0485
S -0.7047 -1.6374 -0.2538
H 0.9290 3.3827 0.0439
H -0.6192 -2.2336 3.5266
H 0.8826 -1.2593 -2.6419
H -3.6508 0.7842 -1.1804
H 3.1884 -2.0730 -3.2021
C 2.7380 -2.2905 -2.2444
C 0.7852 1.2219 -0.1851
Br 0.3052 1.7855 2.5765
C -1.4699 1.6247 0.4537
O 2.6063 0.0931 0.9205

CS(=O)(=O)[C@@H]1CCC(=O)[C@@H](N)C1, C7H13NO3S:

Rotational constants (GHz): 1.556, 0.602, 0.515

25
CS(=O)(=O)[C@@H]1CCC(=O)[C@@H](N)C1 C7H13NO3S
H -1.2874 -1.0383 -1.6031
H 0.9391 0.9808 -2.1402
H 1.4581 -3.1275 1.0708
N 1.7744 -2.1722 0.9708
C 1.0063 0.0974 0.5429
H -0.2263 -0.9979 -3.0275
H -0.7836 1.3266 -2.1716
C 0.7239 -1.6136 -1.2289
C -0.0219 0.7089 -1.6990
H -0.2202 -1.6540 0.6699
H 2.0248 0.3349 0.2219
O 1.5000 -2.3568 -1.7887
C 0.7651 -1.3968 0.2787
H 2.6017 -2.2284 0.3868
H -2.3656 1.9242 2.4921
C -0.2914 -0.7773 -1.9647
H -0.7883 1.1276 2.7200
O -2.3402 2.0423 -0.2937
C -1.3605 1.8051 2.0941
H 0.4088 2.0699 -0.0962
H -0.8777 2.7737 2.0004
H 0.9797 0.2635 1.6190
C 0.0639 1.0390 -0.2060
S -1.5895 1.1022 0.4883
O -2.0932 -0.2333 0.6641

C=C[C@@H]1CC[C@@H](N(C)C)C1=O, C9H15NO:

Rotational constants (GHz): 2.232, 0.705, 0.617

26
C=C[C@@H]1CC[C@@H](N(C)C)C1=O C9H15NO
C -2.0735 1.7023 0.3593
C 2.1043 -0.7041 -1.8327
H -3.0006 2.1334 0.7336
H 1.9872 -1.1308 0.8837
H -3.9252 -0.0463 0.9786
H -2.8642 -1.4503 1.1094
C -2.9985 -0.4889 0.6153
H 1.6389 -0.7055 -2.8112
H -0.6572 -1.2582 0.9696
H 1.4478 1.1517 -1.0529
O -0.8161 -0.3415 -1.7393
C 0.5812 0.4079 1.4555
C 1.8050 -0.0749 0.6713
N -1.8921 0.3920 0.9647
C -0.5976 -0.1993 0.6934
H -1.2604 2.3668 0.6464
H -3.0880 -0.6566 -0.4631
H -2.1280 1.6639 -0.7358
C 3.2308 -1.3853 -1.6301
C 1.3847 0.0862 -0.7892
H 3.6930 -1.9410 -2.4327
H 0.5869 0.1026 2.4986
H 3.7222 -1.4057 -0.6672
H 0.5258 1.4972 1.4265
C -0.1182 -0.1902 -0.7659
H 2.7119 0.4746 0.9142